## Reaction thermochemistry, calculated (gas phase, 298.15 K, ±2 kJ/mol)

reaction	type	ΔH (kJ/mol)
C=CF + methyl acetate, COC(C)=O = COC(=O)C=CF + methane, C	reverse of the exchange of groups with methane	-15.9
O=C(C=CF)OCCl + hydrogen chloride, Cl = COC(=O)C=CF + chlorine, ClCl	reverse of the chlorination of a saturated carbon	116.4